# Reaction enthalpies from bond strengths, computed (gas phase, 298.15 K, bond dissociation enthalpies in kJ/mol, machine-learned potential, ±1.9 kJ/mol)

[N-]=[N+]=CC(=O)CN + water (O) → [N-]=[N+]=CO + NCC=O: ΔH 136 kJ/mol
  broken: C-C in [N-]=[N+]=CC(=O)CN 365, O-H in water (O) 496
  formed: C-O in [N-]=[N+]=CO 353, C-H in NCC=O 372